Computed reaction energies (isolated molecules, 298.15 K, ±3 kJ/mol)

reaction: type, reaction enthalpy (kJ/mol), Gibbs energy of reaction (kJ/mol)
- C1CSc2nnsc2C1 + ClCl → ClC1CCc2snnc2S1 + Cl: chlorination of a saturated carbon, -120, -116
- C1CSc2nnsc2C1 + OO → O=S1CCCc2snnc21 + O: oxidation of the sulfur atom with hydrogen peroxide, -198, -193
- C1CSc2nnsc2C1 + ClCl → ClC1CCSc2nnsc21 + Cl: chlorination of a saturated carbon, -121, -118